Calculated geometry and vibrations (isolated molecules, Å, at the energy minimum):

**CS(=O)(=O)[C@@H](Oc1cncnc1)[C@@H]1CCCOC1, C11H16N2O4S**

34
CS(=O)(=O)[C@@H](Oc1cncnc1)[C@@H]1CCCOC1 C11H16N2O4S
C -1.4069 -0.1704 1.6045
C -3.3122 1.3261 0.9875
H 2.9780 0.4062 -1.2738
C 2.3642 0.0291 -2.0801
C 2.1557 -0.4647 -4.2887
O 0.4477 -0.5627 -0.6556
H -3.4129 -0.2804 2.4084
H -1.5193 1.0993 -0.8672
S 1.9414 -0.4341 1.5306
O -2.4005 2.3165 0.5422
C -0.4829 0.8954 1.0186
H -2.4902 1.1214 2.9460
H 2.1693 -2.5993 2.2462
H -0.6262 2.5526 -0.3742
C -1.2444 1.7311 -0.0124
H 2.5864 -0.4457 -5.2797
H 1.3691 1.1887 -0.0352
O 1.7027 0.1161 2.8323
H -0.1590 1.5609 1.8219
H 0.4606 -2.2537 1.8541
C 0.4158 -1.0123 -2.9568
H -1.6343 -0.9146 0.8360
C -2.7002 0.4806 2.0876
N 0.9412 -1.0089 -4.1764
H -3.6032 0.6916 0.1397
C 1.4901 -2.1411 1.5305
C 0.7789 0.3584 0.3641
H -4.1928 1.8603 1.3360
C 1.0943 -0.4883 -1.8615
H -0.9184 -0.6770 2.4365
N 2.8908 0.0497 -3.3092
H -0.5709 -1.4398 -2.8279
O 3.2455 -0.3383 0.9373
H 1.6428 -2.5529 0.5386

Harmonic vibrations (cm^-1): 18, 42, 51, 68, 82, 121, 157, 169, 189, 211, 232, 251, 258, 277, 288, 353, 374, 423, 430, 440, 464, 482, 518, 526, 539, 595, 623, 705, 728, 737, 816, 842, 858, 879, 895, 919, 942, 968, 972, 975, 986, 998, 1005, 1020, 1051, 1064, 1103, 1137, 1148, 1155, 1166, 1196, 1198, 1210, 1219, 1251, 1270, 1288, 1312, 1325, 1337, 1344, 1358, 1362, 1371, 1378, 1388, 1395, 1415, 1429, 1452, 1454, 1463, 1474, 1486, 1501, 1502, 1515, 1606, 1623, 2980, 2985, 3030, 3044, 3045, 3065, 3070, 3090, 3092, 3100, 3116, 3174, 3176, 3194, 3200, 3203
Zero-point energy: 723.4 kJ/mol
Entropy at 298.15 K (vibrations below 60 cm^-1 counted as 60): 547.9 J/(mol K)
Rotational constants (GHz): 0.504, 0.294, 0.212

**CS(=O)(=O)[C@@H](Oc1n[nH]cc1CN)c1ccccc1, C12H15N3O3S**

34
CS(=O)(=O)[C@@H](Oc1n[nH]cc1CN)c1ccccc1 C12H15N3O3S
C 2.9366 1.3938 -2.0616
C 0.6869 -0.4697 0.3563
H 3.2565 -0.7849 1.1106
H 5.0765 1.5424 -1.9909
S 0.3710 0.3393 1.9590
C 4.3051 0.3448 -0.3837
H 5.2785 0.1355 0.0363
C 3.1698 -0.1818 0.2179
H -4.2348 -2.7804 -0.6726
H -2.8472 0.6138 1.4357
H 0.0319 2.5616 2.4739
H 2.8427 2.0000 -2.9513
N -3.7107 0.6935 0.9088
H -2.1483 -4.2200 -0.5635
H 0.8096 -1.5220 0.6196
N -0.9910 -2.5543 -0.4603
C 1.9094 0.0828 -0.3189
N -2.1615 -3.2190 -0.5434
O -0.9410 -0.0676 2.3811
H -0.4640 2.2013 0.7954
C 4.1914 1.1352 -1.5233
H -2.9306 0.9553 -1.0000
C 0.3038 2.0545 1.5511
C -2.7573 -1.1036 -0.5407
H 1.2792 2.3790 1.2014
C -3.4921 0.1981 -0.4524
O -0.4654 -0.2659 -0.4267
C 1.7954 0.8708 -1.4616
H -4.3655 0.0833 1.3818
H 0.8198 1.0612 -1.8834
C -1.3639 -1.2891 -0.4550
O 1.5013 0.0964 2.8067
C -3.2320 -2.3964 -0.6017
H -4.4602 0.1122 -0.9447

Harmonic vibrations (cm^-1): 21, 34, 43, 50, 76, 93, 108, 156, 167, 192, 200, 220, 229, 270, 275, 299, 343, 353, 409, 412, 428, 438, 473, 487, 532, 539, 621, 626, 652, 674, 692, 710, 750, 758, 797, 828, 854, 864, 879, 889, 944, 945, 961, 972, 979, 995, 1011, 1018, 1050, 1074, 1083, 1106, 1113, 1143, 1156, 1175, 1203, 1204, 1228, 1260, 1265, 1320, 1328, 1347, 1351, 1365, 1372, 1378, 1399, 1432, 1455, 1463, 1485, 1496, 1499, 1528, 1534, 1624, 1634, 1654, 1684, 3055, 3061, 3081, 3100, 3167, 3178, 3184, 3193, 3202, 3210, 3216, 3261, 3484, 3563, 3699
Zero-point energy: 707.7 kJ/mol
Entropy at 298.15 K (vibrations below 60 cm^-1 counted as 60): 572.9 J/(mol K)
Rotational constants (GHz): 0.573, 0.245, 0.216

**CS(=O)(=O)[C@@](S)(NOC(F)(F)F)C(=O)c1nnon1, C5H5F3N4O5S2**

24
CS(=O)(=O)[C@@](S)(NOC(F)(F)F)C(=O)c1nnon1 C5H5F3N4O5S2
H -2.6700 1.2605 -0.4750
C -0.1314 -0.6535 -0.7443
F 3.1095 1.5877 0.1926
N 1.5619 -2.4124 2.7299
S -1.1735 0.2668 -1.9949
N 1.1707 -2.1274 1.5787
F 1.6977 2.7839 1.3002
C 1.9548 1.5767 0.8391
C -0.8315 -0.8553 0.5939
H -1.1706 2.2345 -0.7103
H -2.4123 2.1798 -1.9941
H 1.5013 0.1842 -1.5233
C -1.9381 1.6305 -1.1824
N -0.3376 -1.2569 2.9534
S 0.2180 -2.2925 -1.4523
O -1.9976 -0.6109 0.7618
O 0.6335 -1.8698 3.6434
O 0.9141 1.2585 0.0130
C -0.0062 -1.4161 1.7053
F 2.0664 0.7395 1.8612
O -0.1934 0.7805 -2.9083
H -0.9318 -2.3292 -2.1460
O -2.1962 -0.6240 -2.4566
N 1.1625 -0.0352 -0.5849

Harmonic vibrations (cm^-1): 25, 44, 55, 68, 82, 87, 95, 135, 156, 168, 190, 199, 219, 236, 247, 286, 292, 310, 340, 346, 384, 440, 464, 479, 492, 538, 606, 612, 616, 624, 648, 680, 705, 738, 757, 784, 874, 908, 955, 964, 976, 987, 995, 1030, 1054, 1109, 1149, 1178, 1244, 1254, 1260, 1306, 1308, 1350, 1375, 1452, 1466, 1473, 1492, 1551, 1774, 2660, 3070, 3175, 3214, 3432
Zero-point energy: 354.0 kJ/mol
Entropy at 298.15 K (vibrations below 60 cm^-1 counted as 60): 583.9 J/(mol K)
Rotational constants (GHz): 0.424, 0.302, 0.229

**CS(=O)(=O)[C@@H](S[C@@H]1C[C@@H]2NCCC[C@H]2S1)c1nnccc1B(O)O, C13H20BN3O4S3**

44
CS(=O)(=O)[C@@H](S[C@@H]1C[C@@H]2NCCC[C@H]2S1)c1nnccc1B(O)O C13H20BN3O4S3
C 1.8373 3.7982 0.4544
H -3.0393 -1.8112 2.1881
N -0.7767 0.2891 -1.9318
O -3.1080 -3.0408 -0.3223
H -1.8256 -3.9709 -1.0931
H 2.1630 1.3630 2.4736
C -0.7550 -0.9863 -1.5334
C 1.1899 1.4596 1.9796
H 0.4870 1.5052 -0.0585
H -1.3529 -0.0899 0.2559
H 0.3172 0.0581 3.4047
C 0.3326 0.2568 2.3349
H 2.5726 2.4098 -1.0430
C -1.3022 -1.1096 -0.1304
H 3.3761 2.2721 0.5211
C -3.6059 -1.2329 1.4653
C 0.2101 -0.3195 -3.8966
H -4.6549 -1.5210 1.4710
H 1.5013 -1.5765 2.2241
S 1.9858 -0.3363 0.2353
H 1.0169 4.7712 2.2075
S -0.3694 -2.1505 1.0122
H 0.5941 0.0218 -4.8477
O -1.0013 -4.3927 -1.3771
S -3.0373 -1.6091 -0.1604
H -0.2883 2.8435 1.9622
C 0.2734 -1.6574 -3.5239
H 2.5470 4.5947 0.2253
C 0.8899 -0.9568 1.5698
O -3.7145 -0.7683 -1.0949
N 0.6268 2.7331 2.3880
O 1.1287 -4.1143 -2.2894
H 0.9322 3.9976 -0.1258
N -0.2972 0.6329 -3.1204
H 0.7310 -2.3827 -4.1814
H 1.1594 -5.0534 -2.0910
C 2.4116 2.4420 0.0344
H 2.4173 3.7625 2.5301
H -0.6971 0.4619 2.0305
B -0.0686 -3.5806 -1.9097
H -3.5079 -0.1637 1.6325
C 1.4344 1.3687 0.4758
C -0.2299 -2.0463 -2.2908
C 1.4963 3.8290 1.9451

Harmonic vibrations (cm^-1): 19, 29, 33, 48, 50, 76, 97, 110, 119, 124, 149, 178, 183, 191, 214, 220, 239, 250, 266, 313, 319, 331, 338, 345, 348, 365, 387, 420, 459, 461, 497, 504, 518, 520, 541, 560, 573, 593, 621, 656, 682, 712, 749, 761, 765, 785, 791, 804, 819, 837, 857, 867, 880, 896, 909, 940, 978, 979, 986, 996, 1002, 1024, 1036, 1071, 1075, 1098, 1104, 1113, 1129, 1136, 1151, 1165, 1169, 1172, 1180, 1190, 1195, 1218, 1238, 1252, 1257, 1262, 1283, 1293, 1329, 1334, 1349, 1361, 1363, 1366, 1372, 1377, 1378, 1392, 1399, 1453, 1456, 1464, 1471, 1481, 1490, 1494, 1497, 1503, 1569, 1616, 3003, 3018, 3027, 3031, 3034, 3040, 3062, 3074, 3082, 3082, 3092, 3098, 3113, 3167, 3184, 3191, 3207, 3480, 3654, 3848
Zero-point energy: 909.6 kJ/mol
Entropy at 298.15 K (vibrations below 60 cm^-1 counted as 60): 667.6 J/(mol K)
Rotational constants (GHz): 0.289, 0.157, 0.138

**CS(=O)(=O)[C@@H](S[C@@H]1CC[C@H](C#N)C1)c1ccc2ccccc2c1, C18H19NO2S2**

42
CS(=O)(=O)[C@@H](S[C@@H]1CC[C@H](C#N)C1)c1ccc2ccccc2c1 C18H19NO2S2
C -1.4496 2.4795 1.4076
C 1.0113 -1.4775 -5.2840
O 2.2812 -0.2238 2.7774
H -3.1029 2.3884 2.8607
H 2.3853 -2.9018 1.9656
C 0.0536 2.7083 1.7177
C -0.2104 -2.1889 -5.3120
H 2.0134 0.1946 -1.7218
C -1.1240 2.5686 3.8112
C 1.5926 -2.3514 1.4638
H -2.2747 -2.2979 -1.8083
H 1.6104 -1.4097 -6.1809
S 2.1485 -0.6749 1.4217
C -2.0854 2.0206 2.7418
H 1.0446 2.9044 3.6553
C 1.0737 -0.3428 -1.7417
C 0.7425 0.1982 0.6867
C -1.3398 -1.7531 -1.7895
S 1.2052 1.9476 0.5446
C 0.6579 -0.9576 -2.9454
C 0.3058 -0.4323 -0.6051
C -0.9148 -1.1515 -0.6330
H 0.6707 -2.4032 2.0389
C 1.4358 -0.8768 -4.1282
H -0.0465 0.1043 1.4318
H -1.9167 -2.8284 -4.1998
H -1.2551 2.0915 4.7797
C -0.9815 -2.2842 -4.1833
H 0.2840 3.7669 1.5886
N -2.1021 -0.6004 2.7983
H -1.3166 3.6367 3.9239
O 3.2629 -0.5829 0.5251
H 0.5248 1.2766 3.2840
C -2.1282 0.5568 2.7987
H -1.9125 3.4133 1.0931
H 2.3703 -0.3321 -4.1004
C -0.5680 -1.6727 -2.9735
H -1.5089 -1.2240 0.2700
H -0.5337 -2.6588 -6.2301
H -1.6042 1.7565 0.6093
H 1.4528 -2.7133 0.4497
C 0.2484 2.3271 3.1916

Harmonic vibrations (cm^-1): 25, 34, 36, 57, 59, 75, 98, 119, 136, 157, 166, 185, 203, 210, 239, 253, 267, 290, 296, 322, 345, 390, 407, 411, 459, 481, 492, 502, 513, 522, 527, 553, 580, 631, 655, 685, 737, 742, 745, 760, 776, 782, 785, 804, 820, 843, 861, 879, 917, 918, 925, 941, 964, 973, 974, 980, 985, 990, 991, 999, 1030, 1037, 1067, 1110, 1147, 1159, 1168, 1169, 1176, 1183, 1188, 1199, 1213, 1216, 1250, 1260, 1288, 1291, 1298, 1305, 1325, 1338, 1350, 1358, 1371, 1377, 1392, 1404, 1418, 1459, 1462, 1473, 1494, 1500, 1505, 1510, 1550, 1619, 1644, 1679, 2281, 3055, 3056, 3058, 3074, 3076, 3097, 3106, 3123, 3124, 3133, 3161, 3168, 3175, 3176, 3180, 3181, 3186, 3194, 3206
Zero-point energy: 880.8 kJ/mol
Entropy at 298.15 K (vibrations below 60 cm^-1 counted as 60): 631.4 J/(mol K)
Rotational constants (GHz): 0.393, 0.149, 0.135